Calculated heats of reaction (gas phase, 298.15 K, from a machine-learned potential, ±3 kJ/mol):

{"reaction": "Nc1cc(Br)on1 + O[N+](=O)[O-] -> Nc1noc(Br)c1[N+](=O)[O-] + O", "reaction_enthalpy_kj_per_mol": -105.2, "gibbs_energy_of_reaction_kj_per_mol": -98.8, "log10_k": 17.3}
{"reaction": "Nc1cc(C(F)(F)F)on1 + O[N+](=O)[O-] -> Nc1noc(C(F)(F)F)c1[N+](=O)[O-] + O", "reaction_enthalpy_kj_per_mol": -91.5, "gibbs_energy_of_reaction_kj_per_mol": -83.5, "log10_k": 14.6}
{"reaction": "Nc1cc(CO)on1 + O[N+](=O)[O-] -> Nc1noc(CO)c1[N+](=O)[O-] + O", "reaction_enthalpy_kj_per_mol": -123.8, "gibbs_energy_of_reaction_kj_per_mol": -113.8, "log10_k": 19.9}
{"reaction": "Nc1cc(Cl)no1 + O[N+](=O)[O-] -> Nc1onc(Cl)c1[N+](=O)[O-] + O", "reaction_enthalpy_kj_per_mol": -117.7, "gibbs_energy_of_reaction_kj_per_mol": -112.2, "log10_k": 19.6}
{"reaction": "Nc1cc(F)on1 + ClCl -> Nc1noc(F)c1Cl + Cl", "reaction_enthalpy_kj_per_mol": -98.8, "gibbs_energy_of_reaction_kj_per_mol": -97.5, "log10_k": 17.1}
{"reaction": "Nc1cc(O)on1 + ClCl -> Nc1noc(O)c1Cl + Cl", "reaction_enthalpy_kj_per_mol": -102.4, "gibbs_energy_of_reaction_kj_per_mol": -101.1, "log10_k": 17.7}
{"reaction": "Nc1cc(S)on1 + ClCl -> Nc1noc(S)c1Cl + Cl", "reaction_enthalpy_kj_per_mol": -108.5, "gibbs_energy_of_reaction_kj_per_mol": -104.5, "log10_k": 18.3}
{"reaction": "Nc1ccc(-c2cc(-c3ccccc3)no2)cc1 + O[N+](=O)[O-] -> Nc1ccc(-c2cc(-c3ccc([N+](=O)[O-])cc3)no2)cc1 + O", "reaction_enthalpy_kj_per_mol": -127.6, "gibbs_energy_of_reaction_kj_per_mol": -120.8, "log10_k": 21.2}